Reaction thermochemistry, computed (isolated molecules, 298.15 K, machine-learned potential, ±0.03 eV):

reaction: ΔH (eV)
C#Cc1cccc2cc(Cl)[nH]c12 + nitric acid (O[N+](=O)[O-]) = C#Cc1cccc2c([N+](=O)[O-])c(Cl)[nH]c12 + water (O): -1.171
C#Cc1cccc2cc(Cl)[nH]c12 + chlorine (ClCl) = C#Cc1c(Cl)ccc2cc(Cl)[nH]c12 + hydrogen chloride (Cl): -1.223
C#Cc1cccc2cc(Cl)[nH]c12 + chlorine (ClCl) = C#Cc1cc(Cl)cc2cc(Cl)[nH]c12 + hydrogen chloride (Cl): -1.241
C#Cc1cccc2cc(Cl)[nH]c12 + nitric acid (O[N+](=O)[O-]) = C#Cc1ccc([N+](=O)[O-])c2cc(Cl)[nH]c12 + water (O): -1.312
C#Cc1cccc2cc(Cl)[nH]c12 + hydrogen ([H][H]) = C=Cc1cccc2cc(Cl)[nH]c12: -1.710
C#Cc1cccc2cc(Cl)[nH]c12 + methane (C) = acetylene (C#C) + Cc1cccc2cc(Cl)[nH]c12: 0.389
NCNC(=O)c1cccc(N)c1 + chlorine (ClCl) = NCNC(=O)c1cc(N)ccc1Cl + hydrogen chloride (Cl): -1.082
NCNC(=O)c1cccc(N)c1 + chlorine (ClCl) = Nc1cccc(C(=O)NC(N)Cl)c1 + hydrogen chloride (Cl): -1.342
NCNC(=O)c1cccc(N)c1 + water (O) = NCN + Nc1cccc(C(=O)O)c1: 0.263
NCNC(=O)c1cccc(N)c1 + methane (C) = Cc1cccc(N)c1 + NCNC=O: 0.406
NCNC(=O)c1cccc(N)c1 + chlorine (ClCl) = NCNC(=O)c1ccc(Cl)c(N)c1 + hydrogen chloride (Cl): -1.318
NCNC(=O)c1cccc(N)c1 + nitric acid (O[N+](=O)[O-]) = NCNC(=O)c1cc(N)cc([N+](=O)[O-])c1 + water (O): -1.327
NCNC(=O)c1cccc(N)c1 + nitric acid (O[N+](=O)[O-]) = NCNC(=O)c1cc(N)ccc1[N+](=O)[O-] + water (O): -1.107
O[SiH2]CC(F)(F)F + methane (C) = CC(F)(F)F + C[SiH2]O: -0.001
O[SiH2]CC(F)(F)F + methane (C) = CC[SiH2]O + fluoroform (FC(F)F): 0.492
O[SiH2]CC(F)(F)F + chlorine (ClCl) = O[SiH2]C(Cl)C(F)(F)F + hydrogen chloride (Cl): -0.978
benzylcyclopentane (c1ccc(CC2CCCC2)cc1) + nitric acid (O[N+](=O)[O-]) = O=[N+]([O-])c1ccc(CC2CCCC2)cc1 + water (O): -1.357
benzylcyclopentane (c1ccc(CC2CCCC2)cc1) + methane (C) = methylcyclopentane (CC1CCCC1) + toluene (Cc1ccccc1): 0.142
benzylcyclopentane (c1ccc(CC2CCCC2)cc1) + chlorine (ClCl) = Clc1ccc(CC2CCCC2)cc1 + hydrogen chloride (Cl): -1.283
benzylcyclopentane (c1ccc(CC2CCCC2)cc1) + chlorine (ClCl) = ClC1CCC(Cc2ccccc2)C1 + hydrogen chloride (Cl): -1.390
benzylcyclopentane (c1ccc(CC2CCCC2)cc1) + nitric acid (O[N+](=O)[O-]) = O=[N+]([O-])c1cccc(CC2CCCC2)c1 + water (O): -1.351
benzylcyclopentane (c1ccc(CC2CCCC2)cc1) + chlorine (ClCl) = ClC1CCCC1Cc1ccccc1 + hydrogen chloride (Cl): -1.431
benzylcyclopentane (c1ccc(CC2CCCC2)cc1) + chlorine (ClCl) = Clc1cccc(CC2CCCC2)c1 + hydrogen chloride (Cl): -1.293